Isomers, calculated (isolated molecules, 298.15 K)

C8H15O6P (±1 kJ/mol):

isomer: relative enthalpy (kJ/mol)
COC(=O)C/C=C/COP(=O)(OC)OC: 0
COC(=O)C/C=C\COP(=O)(OC)OC: 3

C16H26N4O3S (±1.4 kJ/mol):

C[C@@H](c1ccncc1)[C@@H]1CCC[C@H]1NS(=O)(=O)[C@]1(NO)CCCN1: 0
C[C@@H](c1ccncc1)[C@H]1CCC[C@@H]1NS(=O)(=O)[C@@]1(NO)CCCN1: 0
C[C@@H](c1ccncc1)[C@@H]1CCC[C@@H]1NS(=O)(=O)[C@]1(NO)CCCN1: 6
C[C@@H](c1ccncc1)[C@@H]1CCC[C@@H]1NS(=O)(=O)[C@@]1(NO)CCCN1: 10

C3H7BrO3Si (±1.5 kJ/mol):

O=C(O)C[SiH2]OCBr: 0
O=C(OC[SiH3])OCBr: 184

C12H9N3O4 (±1.2 kJ/mol):

O=C(Oc1ncccc1O)c1cccc(/C=N/O)n1: 0
O=C(Oc1ncccc1O)c1cccc(/C=N\O)n1: 7

C12H17NO3 (±3 kJ/mol):

CC(C)COC(=O)OCc1ccc(N)cc1: 0
COc1ccc([C@@H](NC(C)C)C(=O)O)cc1: 50
CN(C)[C@@H](O)C(=O)OCCc1ccccc1: 77
CC(C)(C)[C@@H](NOc1ccccc1)C(=O)O: 150
CC(C)(C)COCc1ccc([N+](=O)[O-])cc1: 327

C9H13FO2 (±2 kJ/mol):

O=C(/C=C(\O)CF)CC1CCC1: 0
COc1oc(C(C)(C)C)cc1F: 30
COCC(C)(C)c1coc(F)c1: 30
C#CCC[C@@H](C)OC(=O)CCF: 38
C=C[C@@H](CC(C)=O)O/C=C/CF: 68
C=CO[C@@H](/C=C/CC(C)=O)CF: 69
C=C[C@@H](CF)O/C=C\CC(C)=O: 75